# Bonds broken and formed (calculated, isolated molecules, 298.15 K, bond dissociation enthalpies in kJ/mol, ±2 kJ/mol)

O=[N+]([O-])CC=NCc1ccccc1 + Br → BrCC=NCc1ccccc1 + O=[NH+][O-]: ΔH 23.9 kJ/mol
  broken: C-N in O=[N+]([O-])CC=NCc1ccccc1 200.5, Br-H in Br 364.7
  formed: C-Br in BrCC=NCc1ccccc1 246.8, N-H in O=[NH+][O-] 294.5